## Calculated isomers (isolated molecules, 298.15 K)

### C3H7NO2Si (±0.3 kcal/mol)

isomer	ΔH relative to the lowest isomer listed (kcal/mol)
O=[N+]([O-])C/C=C/[SiH3]	88.0
O=[N+]([O-])/C=C/C[SiH3]	86.1
C/C(=C/[SiH3])[N+](=O)[O-]	82.6
O=CC[C@H]([SiH3])N=O	73.0
C=NOC(=O)C[SiH3]	48.7
CC(=O)O/N=C\[SiH3]	48.0
N#C[C@](O)([SiH3])CO	30.1
NC(=O)C(=O)C[SiH3]	0.0

### C6H10O (±0.17 kcal/mol)

isomer	ΔH relative to the lowest isomer listed (kcal/mol)
C/C=C\C(=O)CC	2.0
C/C=C/C(=O)CC	0.0

### C9H14O3 (±0.5 kcal/mol)

isomer	ΔH relative to the lowest isomer listed (kcal/mol)
CC(=O)[C@H]1CC[C@H](O)C[C@@H]1C=O	23.3
COC(=O)[C@H]1CCC[C@@H]1C(C)=O	16.1
CC(=O)O[C@H]1CCC[C@@H](C=O)C1	13.2
CC(=O)O[C@H]1CCC[C@@H]1C(C)=O	11.1
CC(=O)[C@H]1CCCC[C@@H]1C(=O)O	0.0

### C11H16O (±0.2 kcal/mol)

isomer	ΔH relative to the lowest isomer listed (kcal/mol)
C=C(C)[C@H]1C[C@@H]1/C=C\CC(C)=O	0.8
C=C(C)[C@H]1C[C@H]1/C=C\CC(C)=O	0.7
C=C(C)[C@H]1C[C@@H]1/C=C/CC(C)=O	0.1
C=C(C)[C@H]1C[C@H]1/C=C/CC(C)=O	0.0

### C11H7N3O2 (±0.3 kcal/mol)

isomer	ΔH relative to the lowest isomer listed (kcal/mol)
N#C/C=N/OC(=O)Cc1ccc(C#N)cc1	0.9
N#C/C=N\OC(=O)Cc1ccc(C#N)cc1	0.0

### C7H11ClOS2 (±0.2 kcal/mol)

isomer	ΔH relative to the lowest isomer listed (kcal/mol)
C=C[C@H](S/C=C\CCl)[S@](C)=O	0.5
C=C[C@H](S/C=C\CCl)[S@@](C)=O	0.5
C=C[C@H](S/C=C/CCl)[S@](C)=O	0.3
C=C[C@H](S/C=C/CCl)[S@@](C)=O	0.0

### C11H16O3 (±0.2 kcal/mol)

isomer	ΔH relative to the lowest isomer listed (kcal/mol)
CC(=O)C[C@H](O)/C=C\C(=O)C1CCC1	0.5
CC(=O)C[C@H](O)/C=C/C(=O)C1CCC1	0.0

### C11H11NO3S (±0.3 kcal/mol)

isomer	ΔH relative to the lowest isomer listed (kcal/mol)
C[S@](=O)/C=C\C=C/c1ccc([N+](=O)[O-])cc1	5.1
C[S@](=O)/C=C/C=C\c1ccc([N+](=O)[O-])cc1	2.4
C[S@](=O)/C=C\C=C\c1ccc([N+](=O)[O-])cc1	1.6
C[S@](=O)/C=C/C=C/c1ccc([N+](=O)[O-])cc1	0.0